**Conformers of CN1CCCC[C@H](Br)C[C@H]1C(=O)N[C@H]1CCCc2ncnnc21 (computed, gas phase, atoms numbered as in the SMILES, hydrogens last, machine-learned potential, ±0.4 kJ/mol)**

| conformer | shape | energy above the lowest (kJ/mol) |
| --- | --- | --- |
| 1 | C9-C10-C11-O12 85°; C10-C11-N13-C14 -172°; C11-N13-C14-C15 -73° | 0.0 |
| 2 | C9-C10-C11-O12 -21°; C10-C11-N13-C14 -174°; C11-N13-C14-C15 -74°; hydrogen bond N13-H···N2 2.14 Å | 0.3 |
| 3 | C9-C10-C11-O12 -80°; C10-C11-N13-C14 173°; C11-N13-C14-C15 81°; hydrogen bond N13-H···N2 2.14 Å | 10.5 |